Electron affinities of radicals, calculated (isolated molecules, 298.15 K, ±2 kJ/mol)

radical,anion,electron affinity (kJ/mol)
COCC(=O)[CH]N(C)C,COCC(=O)[CH-]N(C)C,119
CO[CH]C(=O)CN(C)C,CO[CH-]C(=O)CN(C)C,154
NCCC[S],NCCC[S-],207